Computed positions (Å), relaxed molecules. Atoms in the order of the SMILES, hydrogens last

| atom | x (Å) | y (Å) | z (Å) |
| --- | --- | --- | --- |
| F1 | -5.66 | -2.22 | -0.94 |
| C2 | -4.72 | -2.27 | 0.09 |
| C3 | -4.25 | -0.91 | 0.43 |
| C4 | -2.97 | -0.53 | 0.34 |
| C5 | -2.50 | 0.80 | 0.71 |
| C6 | -1.23 | 1.23 | 0.63 |
| C7 | -0.08 | 0.48 | 0.17 |
| C8 | 1.16 | 0.98 | 0.14 |
| C9 | 2.37 | 0.26 | -0.32 |
| C10 | 3.62 | 0.21 | 0.60 |
| C11 | 4.50 | 0.33 | -0.66 |
| C12 | 3.27 | 0.92 | -1.39 |
| H13 | -5.21 | -2.75 | 0.94 |
| H14 | -3.89 | -2.90 | -0.25 |
| H15 | -5.00 | -0.20 | 0.78 |
| H16 | -2.24 | -1.25 | -0.03 |
| H17 | -3.26 | 1.48 | 1.07 |
| H18 | -1.02 | 2.25 | 0.95 |
| H19 | -0.23 | -0.54 | -0.17 |
| H20 | 1.32 | 2.01 | 0.48 |
| H21 | 2.10 | -0.76 | -0.64 |
| H22 | 3.73 | -0.66 | 1.24 |
| H23 | 3.67 | 1.11 | 1.21 |
| H24 | 5.40 | 0.93 | -0.60 |
| H25 | 4.76 | -0.65 | -1.05 |
| H26 | 3.11 | 0.65 | -2.43 |
| H27 | 3.25 | 2.00 | -1.30 |

Bonds of each atom but hydrogen, with their lengths:
F1: C2 1.40
C2: F1 1.40, C3 1.48, H13 1.09, H14 1.10
C3: C2 1.48, C4 1.34, H15 1.09
C4: C3 1.34, C5 1.46, H16 1.09
C5: C4 1.46, C6 1.34, H17 1.08
C6: C5 1.34, C7 1.45, H18 1.09
C7: C6 1.45, C8 1.34, H19 1.09
C8: C7 1.34, C9 1.48, H20 1.10
C9: C8 1.48, C10 1.55, C12 1.55, H21 1.10
C10: C9 1.55, C11 1.54, H22 1.09, H23 1.09
C11: C10 1.54, C12 1.55, H24 1.08, H25 1.09
C12: C9 1.55, C11 1.55, H26 1.09, H27 1.08

Double bonds: C3=C4, C5=C6, C7=C8

SMILES: FC/C=C/C=C\C=C\C1CCC1


| atom | x (Å) | y (Å) | z (Å) |
| --- | --- | --- | --- |
| C1 | 1.94 | 0.10 | -0.43 |
| C2 | 0.59 | -0.22 | -1.00 |
| S3 | 0.12 | 0.26 | -2.48 |
| C4 | -0.32 | -1.00 | -0.09 |
| C5 | -1.44 | -0.11 | 0.45 |
| N6 | -0.88 | 1.02 | 1.20 |
| H7 | 2.48 | -0.82 | -0.25 |
| H8 | 1.80 | 0.59 | 0.54 |
| H9 | 2.51 | 0.74 | -1.10 |
| H10 | 0.25 | -1.40 | 0.75 |
| H11 | -0.77 | -1.82 | -0.65 |
| H12 | -2.08 | 0.19 | -0.38 |
| H13 | -2.05 | -0.70 | 1.14 |
| H14 | -1.61 | 1.47 | 1.74 |
| H15 | -0.54 | 1.72 | 0.55 |

Bonds of each atom but hydrogen, with their lengths:
C1: C2 1.50, H7 1.08, H8 1.10, H9 1.09
C2: C1 1.50, S3 1.63, C4 1.50
S3: C2 1.63
C4: C2 1.50, C5 1.53, H10 1.09, H11 1.09
C5: C4 1.53, N6 1.47, H12 1.09, H13 1.09
N6: C5 1.47, H14 1.01, H15 1.01

Double bond: C2=S3

SMILES: CC(=S)CCN


| atom | x (Å) | y (Å) | z (Å) |
| --- | --- | --- | --- |
| C1 | -1.84 | -0.07 | 1.47 |
| Si2 | -0.04 | -0.45 | 1.21 |
| C3 | 0.19 | -2.24 | 0.75 |
| C4 | 0.97 | 0.01 | 2.71 |
| C5 | 0.59 | 0.61 | -0.22 |
| O6 | -0.16 | 0.24 | -1.42 |
| P7 | 0.02 | 1.14 | -2.69 |
| O8 | -0.23 | 2.57 | -2.55 |
| O9 | -0.91 | 0.39 | -3.72 |
| O10 | 1.49 | 0.77 | -3.16 |
| H11 | -2.26 | -0.65 | 2.29 |
| H12 | -2.41 | -0.30 | 0.57 |
| H13 | -1.99 | 0.99 | 1.70 |
| H14 | -0.19 | -2.90 | 1.54 |
| H15 | 1.25 | -2.48 | 0.60 |
| H16 | -0.34 | -2.47 | -0.17 |
| H17 | 2.03 | -0.19 | 2.55 |
| H18 | 0.86 | 1.06 | 2.96 |
| H19 | 0.66 | -0.57 | 3.58 |
| H20 | 1.65 | 0.44 | -0.41 |
| H21 | 0.44 | 1.67 | -0.03 |
| H22 | -1.67 | 0.93 | -3.94 |
| H23 | 1.89 | 1.51 | -3.61 |

Bonds of each atom but hydrogen, with their lengths:
C1: Si2 1.86, H11 1.09, H12 1.09, H13 1.09
Si2: C1 1.86, C3 1.86, C4 1.87, C5 1.89
C3: Si2 1.86, H14 1.10, H15 1.10, H16 1.09
C4: Si2 1.87, H17 1.09, H18 1.08, H19 1.09
C5: Si2 1.89, O6 1.46, H20 1.09, H21 1.09
O6: C5 1.46, P7 1.57
P7: O6 1.57, O8 1.46, O9 1.58, O10 1.59
O8: P7 1.46
O9: P7 1.58, H22 0.96
O10: P7 1.59, H23 0.95

Double bond: P7=O8

SMILES: C[Si](C)(C)COP(=O)(O)O


| atom | x (Å) | y (Å) | z (Å) |
| --- | --- | --- | --- |
| C1 | 0.18 | 2.72 | 0.64 |
| C2 | 0.27 | 1.66 | -0.17 |
| C3 | 1.57 | 1.08 | -0.63 |
| C4 | -0.98 | 0.97 | -0.63 |
| C5 | -1.66 | 0.08 | 0.39 |
| C6 | -0.75 | -1.05 | 0.80 |
| C7 | -0.51 | -2.10 | -0.08 |
| C8 | 0.37 | -3.13 | 0.25 |
| C9 | 1.01 | -3.10 | 1.48 |
| Cl10 | 2.11 | -4.37 | 1.90 |
| C11 | 0.79 | -2.06 | 2.38 |
| C12 | -0.09 | -1.04 | 2.03 |
| N13 | -1.48 | 1.03 | -1.80 |
| C14 | -0.85 | 1.88 | -2.80 |
| H15 | 1.08 | 3.23 | 0.98 |
| H16 | -0.77 | 3.11 | 0.97 |
| H17 | 1.62 | 1.04 | -1.72 |
| H18 | 2.41 | 1.68 | -0.27 |
| H19 | 1.68 | 0.06 | -0.26 |
| H20 | -1.91 | 0.68 | 1.26 |
| H21 | -2.57 | -0.30 | -0.06 |
| H22 | -1.01 | -2.12 | -1.04 |
| H23 | 0.55 | -3.95 | -0.43 |
| H24 | 1.31 | -2.05 | 3.33 |
| H25 | -0.26 | -0.23 | 2.72 |
| H26 | -0.39 | 1.24 | -3.56 |
| H27 | -0.09 | 2.56 | -2.40 |
| H28 | -1.62 | 2.46 | -3.29 |

Bonds of each atom but hydrogen, with their lengths:
C1: C2 1.34, H15 1.09, H16 1.08
C2: C1 1.34, C3 1.50, C4 1.50
C3: C2 1.50, H17 1.09, H18 1.09, H19 1.09
C4: C2 1.50, C5 1.51, N13 1.27
C5: C4 1.51, C6 1.51, H20 1.09, H21 1.08
C6: C5 1.51, C7 1.39, C12 1.40
C7: C6 1.39, C8 1.39, H22 1.08
C8: C7 1.39, C9 1.39, H23 1.08
C9: C8 1.39, Cl10 1.73, C11 1.39
Cl10: C9 1.73
C11: C9 1.39, C12 1.39, H24 1.08
C12: C6 1.40, C11 1.39, H25 1.08
N13: C4 1.27, C14 1.46
C14: N13 1.46, H26 1.09, H27 1.10, H28 1.08

Double bonds: C1=C2, C4=N13
Aromatic bonds: C6:C7, C6:C12, C7:C8, C8:C9, C9:C11, C11:C12

SMILES: C=C(C)/C(Cc1ccc(Cl)cc1)=N\C


| atom | x (Å) | y (Å) | z (Å) |
| --- | --- | --- | --- |
| C1 | -1.10 | 1.80 | 1.56 |
| C2 | -1.02 | 0.68 | 1.12 |
| C3 | -0.90 | -0.67 | 0.55 |
| C4 | -0.27 | -0.65 | -0.85 |
| Si5 | 1.47 | 0.03 | -0.94 |
| Br6 | 2.73 | -1.08 | 0.50 |
| H7 | -1.18 | 2.78 | 1.96 |
| H8 | -0.29 | -1.28 | 1.22 |
| H9 | -1.89 | -1.12 | 0.51 |
| H10 | -0.24 | -1.67 | -1.24 |
| H11 | -0.89 | -0.07 | -1.53 |
| H12 | 1.54 | 1.45 | -0.58 |
| H13 | 2.03 | -0.19 | -2.28 |

Bonds of each atom but hydrogen, with their lengths:
C1: C2 1.21, H7 1.06
C2: C1 1.21, C3 1.47
C3: C2 1.47, C4 1.54, H8 1.09, H9 1.09
C4: C3 1.54, Si5 1.87, H10 1.09, H11 1.09
Si5: C4 1.87, Br6 2.21, H12 1.47, H13 1.47
Br6: Si5 2.21

Triple bond: C1#C2

SMILES: C#CCC[SiH2]Br


| atom | x (Å) | y (Å) | z (Å) |
| --- | --- | --- | --- |
| C1 | -1.14 | -1.87 | 0.22 |
| C2 | -0.81 | -1.67 | 1.50 |
| C3 | -1.29 | -0.51 | 2.32 |
| C4 | -0.13 | 0.40 | 2.76 |
| C5 | 0.66 | 0.87 | 1.57 |
| O6 | 1.76 | 0.44 | 1.28 |
| S7 | -0.19 | 2.05 | 0.57 |
| C8 | 1.02 | 2.13 | -0.79 |
| N9 | 1.15 | 0.90 | -1.51 |
| C10 | 0.25 | 0.59 | -2.49 |
| C11 | 0.36 | -0.80 | -3.06 |
| O12 | -0.57 | 1.40 | -2.90 |
| H13 | -1.81 | -1.19 | -0.29 |
| H14 | -0.77 | -2.72 | -0.33 |
| H15 | -0.13 | -2.36 | 1.99 |
| H16 | -1.79 | -0.87 | 3.22 |
| H17 | -2.01 | 0.07 | 1.74 |
| H18 | -0.52 | 1.26 | 3.31 |
| H19 | 0.56 | -0.15 | 3.41 |
| H20 | 1.98 | 2.40 | -0.36 |
| H21 | 0.66 | 2.91 | -1.46 |
| H22 | 1.65 | 0.16 | -1.05 |
| H23 | 0.53 | -0.73 | -4.13 |
| H24 | -0.59 | -1.31 | -2.90 |
| H25 | 1.16 | -1.38 | -2.60 |

Bonds of each atom but hydrogen, with their lengths:
C1: C2 1.34, H13 1.08, H14 1.08
C2: C1 1.34, C3 1.50, H15 1.09
C3: C2 1.50, C4 1.54, H16 1.09, H17 1.09
C4: C3 1.54, C5 1.50, H18 1.09, H19 1.10
C5: C4 1.50, O6 1.22, S7 1.76
O6: C5 1.22
S7: C5 1.76, C8 1.82
C8: S7 1.82, N9 1.43, H20 1.09, H21 1.09
N9: C8 1.43, C10 1.37, H22 1.00
C10: N9 1.37, C11 1.51, O12 1.22
C11: C10 1.51, H23 1.09, H24 1.09, H25 1.09
O12: C10 1.22

Double bonds: C1=C2, C5=O6, C10=O12

SMILES: C=CCCC(=O)SCNC(C)=O